Relaxed molecules, calculated positions (pm). Atoms in the order of the SMILES, hydrogens last

atom x y z
C1 -147.7 -236.4 -231.9
C2 -54.7 -160.7 -219.8
C3 59.1 -70.8 -201.9
C4 151.1 -114.0 -87.1
C5 76.2 -121.0 45.2
Br6 200.6 -184.9 183.2
C7 14.4 9.1 86.7
C8 92.3 122.9 108.1
C9 33.4 244.2 140.7
C10 -104.6 250.0 151.4
F11 -162.0 367.3 182.6
C12 -184.9 139.4 131.2
C13 -124.0 18.6 98.8
H14 -230.0 -302.4 -244.3
H15 116.8 -67.3 -294.3
H16 22.0 30.2 -183.4
H17 193.9 -211.8 -108.7
H18 233.3 -42.8 -78.7
H19 0.0 -198.2 40.7
H20 200.0 116.2 101.2
H21 92.2 333.1 158.0
H22 -292.0 148.3 140.7
H23 -185.1 -69.0 81.6

SMILES: C#CCC[C@@H](Br)c1ccc(F)cc1

---

atom x y z
O1 32.8 279.2 21.6
C2 93.5 210.8 -55.9
O3 101.7 241.3 -186.1
C4 170.3 87.2 -15.4
C5 185.1 -21.3 -121.9
O6 215.6 -18.9 -239.0
N7 142.4 -117.5 -36.4
C8 102.3 -23.3 70.6
C9 -46.4 -10.8 92.2
C10 -124.9 -137.3 134.0
C11 -242.2 -86.4 47.4
C12 -142.3 3.7 -28.5
H13 149.8 171.3 -233.8
H14 266.8 118.7 24.0
H15 115.6 -212.8 -55.0
H16 153.6 -43.7 164.5
H17 -64.0 70.3 162.9
H18 -142.0 -153.7 240.1
H19 -81.1 -227.4 90.8
H20 -311.7 -26.9 106.3
H21 -298.0 -159.8 -10.2
H22 -173.7 104.3 -55.2
H23 -103.4 -46.8 -117.0

SMILES: O=C(O)[C@@H]1C(=O)N[C@@H]1C1CCC1